**Calculated enthalpies of isomers (isolated molecules, 298.15 K)**

**C13H11N7O2S2 (±0.3 kcal/mol)**

| isomer | enthalpy above the lowest of these (kcal/mol) |
| --- | --- |
| NS(=O)(=O)c1nsnc1[C@@H](/N=C\c1ccccc1)c1cnncn1 | 4.5 |
| NS(=O)(=O)c1nsnc1[C@@H](/N=C/c1ccccc1)c1cnncn1 | 0.0 |

**C7H19OPSi (±0.5 kcal/mol)**

| isomer | enthalpy above the lowest of these (kcal/mol) |
| --- | --- |
| CP(C)COC[Si](C)(C)C | 13.0 |
| CP(C)C[C@@H](O)[Si](C)(C)C | 1.9 |
| CP(C)CO[SiH2]C(C)(C)C | 0.9 |
| CP(C)[C@@H](O)C[Si](C)(C)C | 0.0 |

**C3H9BrOSSi (±0.17 kcal/mol)**

| isomer | enthalpy above the lowest of these (kcal/mol) |
| --- | --- |
| C[S@@](=O)C[C@H]([SiH3])Br | 0.6 |
| C[S@@](=O)C[C@@H]([SiH3])Br | 0.0 |